Computed conformers of C[C@H]1CC[C@H]2[C@H](/N=C\c3cc(CCO)c[nH]3)CCN[C@@H]2C1 (gas phase, atoms numbered as in the SMILES, hydrogens last, from a machine-learned potential, ±0.4 kJ/mol)

conformer	shape	ΔE (kJ/mol)
1	C5-C6-N7-C8 152°; N7-C8-C9-C10 -174°; C10-C11-C12-C13 100°; C11-C12-C13-O14 68°; C12-C13-O14-H38 -173°	0.00
2	C5-C6-N7-C8 154°; N7-C8-C9-C10 -170°; C10-C11-C12-C13 -75°; C11-C12-C13-O14 -61°; C12-C13-O14-H38 54°	1.08
3	C5-C6-N7-C8 152°; N7-C8-C9-C10 15°; C10-C11-C12-C13 125°; C11-C12-C13-O14 68°; C12-C13-O14-H38 -179°	6.84
4	C5-C6-N7-C8 153°; N7-C8-C9-C10 -168°; C10-C11-C12-C13 -113°; C11-C12-C13-O14 -68°; C12-C13-O14-H38 174°	7.46
5	C5-C6-N7-C8 154°; N7-C8-C9-C10 -169°; C10-C11-C12-C13 73°; C11-C12-C13-O14 -177°; C12-C13-O14-H38 -64°	7.64